Deprotonation enthalpies, calculated (isolated molecules, 298.15 K, from a machine-learned potential, ±0.02 eV)

**CC#CS(C)(=O)=O**

{"ion_formed": "[CH2-]S(=O)(=O)C#CC", "atom": "C", "deprotonation_enthalpy_ev": 15.685}

**NS(=O)(=O)C1COCO1**

{"ion_formed": "[NH-]S(=O)(=O)C1COCO1", "atom": "N", "deprotonation_enthalpy_ev": 14.696}
{"ion_formed": "NS(=O)(=O)[C-]1COCO1", "atom": "C", "deprotonation_enthalpy_ev": 15.833}

**N#CCNCC(F)(F)F**

{"ion_formed": "N#CC[N-]CC(F)(F)F", "atom": "N", "deprotonation_enthalpy_ev": 15.705}
{"ion_formed": "N#C[CH-]NCC(F)(F)F", "atom": "C", "deprotonation_enthalpy_ev": 15.813}

**CC(C)(C)CC(O)CS**

{"ion_formed": "CC(C)(C)CC(O)C[S-]", "atom": "S", "deprotonation_enthalpy_ev": 14.881}